# Bonds broken and formed (calculated, gas phase, 298.15 K, bond dissociation enthalpies in kcal/mol, from a machine-learned potential, ±0.6 kcal/mol)

CC(=O)NC1CCCC(C(C)(C)C)C1 + O → CC(=O)NO + CC(C)(C)C1CCCCC1: ΔH 46.3 kcal/mol
  broken: N-C in CC(=O)NC1CCCC(C(C)(C)C)C1 96.9, O-H in O 118.6
  formed: N-O in CC(=O)NO 70.3, C-H in CC(C)(C)C1CCCCC1 98.9